Proton affinities (computed, isolated molecules, 298.15 K, ±0.5 kcal/mol)

**N#Cc1ccc(C2CC2Cc2ccccc2)cc1**

ion formed,atom,proton affinity (kcal/mol)
[NH+]#Cc1ccc(C2CC2Cc2ccccc2)cc1,N,200.8

**C=Cc1ccc2ccc(C(N)=O)nc2c1**

ion formed,atom,proton affinity (kcal/mol)
C=Cc1ccc2ccc(C(N)=O)[nH+]c2c1,N,226.9
C=Cc1ccc2ccc(C(N)=[OH+])nc2c1,O,218.2

**C=CCOCSC**

ion formed,atom,proton affinity (kcal/mol)
C=CCOC[SH+]C,S,199.9
C=CC[OH+]CSC,O,195.6

**OB(O)C1C=CCOO1**

ion formed,atom,proton affinity (kcal/mol)
OB(O)C1C=CC[OH+]O1,O,190.3
OB(O)C1C=CCO[OH+]1,O,188.7
OB([OH2+])C1C=CCOO1,O,180.4

**O=S(=O)(O)OCc1ccc(C(F)(F)F)cc1**

ion formed,atom,proton affinity (kcal/mol)
O=S(O)(=[OH+])OCc1ccc(C(F)(F)F)cc1,O,182.1
O=S(=O)([OH2+])OCc1ccc(C(F)(F)F)cc1,O,168.3
O=S(=O)(O)[OH+]Cc1ccc(C(F)(F)F)cc1,O,168.3

**C[Si](C)(C)CPC=O**

ion formed,atom,proton affinity (kcal/mol)
C[Si](C)(C)C[PH2+]C=O,P,207.0
C[Si](C)(C)CPC=[OH+],O,200.4

**C=Cc1cc2ccc(OC)cc2o1**

ion formed,atom,proton affinity (kcal/mol)
C=Cc1cc2ccc([OH+]C)cc2o1,O,189.9

**CC(=O)Nc1coc(C)n1**

ion formed,atom,proton affinity (kcal/mol)
CC(=O)Nc1coc(C)[nH+]1,N,220.1
CC(=[OH+])Nc1coc(C)n1,O,218.2

**CC(=O)CC(=C=O)CS(C)=O**

ion formed,atom,proton affinity (kcal/mol)
CC(=O)CC(=C=O)CS(C)=[OH+],O,221.9

**C=CC(CCl)OCC=CC(=O)O**

ion formed,atom,proton affinity (kcal/mol)
C=CC(CCl)OCC=CC(O)=[OH+],O,210.9
C=CC(CCl)[OH+]CC=CC(=O)O,O,210.6

**CC(C)(C)C(CC(F)F)=NO**

ion formed,atom,proton affinity (kcal/mol)
CC(C)(C)C(CC(F)F)=[NH+]O,N,210.4
CC(C)(C)C(CC(F)F)=N[OH2+],O,187.9

**NCC=C(O)CCC(=O)O**

ion formed,atom,proton affinity (kcal/mol)
[NH3+]CC=C(O)CCC(=O)O,N,231.3